Computed geometry (gas phase, Å, at the energy minimum):

21
C4H10N2O3S2
H 0.281 -1.098 0.015
H -1.823 -1.683 -1.034
C -0.198 0.856 0.136
C -2.472 -0.863 2.041
S 2.455 0.322 -0.308
C 2.336 0.561 -2.048
H 1.384 0.165 -2.392
S -1.276 2.110 0.219
O 2.251 -1.068 -0.045
H 3.161 0.012 -2.495
H -3.243 -0.125 1.810
O -2.215 -1.690 0.917
O 3.601 1.011 0.174
H 2.421 1.623 -2.260
C -1.819 -0.973 -0.211
H -1.571 -0.339 2.364
H -2.484 -0.135 -0.420
N -0.479 -0.436 -0.079
H 1.339 2.126 0.469
N 1.162 1.143 0.312
H -2.813 -1.519 2.835
SMILES: COCNC(=S)NS(C)(=O)=O